# Computed geometry (isolated molecules, Å, at the energy minimum)

28
C13H13NO
C 0.428 -0.848 0.542
C 1.336 -2.787 1.658
C -1.587 3.566 -2.327
H 1.834 3.825 -2.933
N 1.799 0.684 -0.727
H -1.976 -2.518 2.257
O 1.620 1.819 -1.508
C -0.826 -1.167 1.060
C -0.113 3.289 -2.315
C -0.994 -2.285 1.868
H 2.184 -3.420 1.883
C 0.603 0.330 -0.315
C 0.083 -3.111 2.182
H 2.486 -1.436 0.447
C 0.778 4.050 -2.961
C 0.309 2.125 -1.547
H -1.453 1.193 -0.655
H -2.138 2.722 -2.744
H 0.454 4.911 -3.527
H -1.959 3.734 -1.316
C -0.391 1.221 -0.811
C 1.512 -1.674 0.850
H 0.068 -4.027 4.122
H -1.802 4.448 -2.925
H -1.099 -4.710 2.997
H 0.617 -5.089 2.831
C -0.094 -4.302 3.079
H -1.680 -0.543 0.834

Structure: C=C(C)c1cc(-c2ccc(C)cc2)no1